Calculated reaction enthalpies from bond strengths (gas phase, 298.15 K, bond dissociation enthalpies in kcal/mol, machine-learned potential, ±0.6 kcal/mol)

C#CC1=CCCC1c1ccc(N)cc1 + S → Nc1ccc(S)cc1 + C#CC1=CCCC1; broken C-C in C#CC1=CCCC1c1ccc(N)cc1 89.8, S-H in S 90.9; formed C-S in Nc1ccc(S)cc1 88.4, C-H in C#CC1=CCCC1 85.9; ΔH 180.7 - 174.3 = 6.4 kcal/mol